## Deprotonation enthalpies (calculated, isolated molecules, 298.15 K, ±0.02 eV)

### Oc1ccc2cc(Cl)oc2c1

ion formed	atom	deprotonation enthalpy (eV)
[O-]c1ccc2cc(Cl)oc2c1	O	14.837

### C#Cc1cccc(OCCC)c1

ion formed	atom	deprotonation enthalpy (eV)
[C-]#Cc1cccc(OCCC)c1	C	16.078

### C=Cc1c[nH]c(C=O)n1

ion formed	atom	deprotonation enthalpy (eV)
C=Cc1c[n-]c(C=O)n1	N	14.558

### CC(=O)OCC=CC(=O)CC(N)=O

ion formed	atom	deprotonation enthalpy (eV)
CC(=O)OCC=CC(=O)[CH-]C(N)=O	C	14.517
CC(=O)OCC=CC(=O)CC([NH-])=O	N	15.242
[CH2-]C(=O)OCC=CC(=O)CC(N)=O	C	15.413